## Isomers (computed, gas phase, 298.15 K)

### C9H15NO (±2 kJ/mol)

isomer: enthalpy above the lowest of these (kJ/mol)
NC(=O)[C@@H]1C[C@H]2CCC[C@@H]1C2: 0
COC[C@@H]1CC[C@@H](CC#N)C1: 148
CC(=O)C/C=C(\CN)C1CC1: 234
C=C(C)[C@@H]1CC[C@H](C(N)=O)C1: 66
CC(=O)N[C@@H]1CC[C@H]1C1CC1: 187
CC(=O)/C(=C/N(C)C)C1CC1: 255
C=C[C@@H]1CC[C@H](NC(C)=O)C1: 91
COC[C@H]1CC[C@@H](C#N)CC1: 127

### C9H19BrSi (±2 kJ/mol)

C[Si](C)(C)[C@@H](Br)CC1CCC1: 100
C[Si](C)(C)C[C@@H](Br)C1CCC1: 93
C[Si](C)(C)[C@@H]1CCC[C@H](Br)C1: 0

### C11H14N2O (±1 kJ/mol)

C=C(N)CO/C=C\c1ccc(N)cc1: 0
C=C(N)CO/C=C/c1ccc(N)cc1: 4

### C8H14O (±0.8 kJ/mol)

O[C@@H]1C[C@@H]2CCC[C@H]1C2: 6
O[C@@H]1C[C@H]2CCC[C@@H]1C2: 0

### C9H17N (±0.8 kJ/mol)

CC/C=C/[C@@H]1C[C@@H]1N(C)C: 0
CC/C=C\[C@@H]1C[C@H]1N(C)C: 3
CC/C=C\[C@@H]1C[C@@H]1N(C)C: 5
CC/C=C/[C@@H]1C[C@H]1N(C)C: 3

### C4H11N7O4S (±1.1 kJ/mol)

CN([C@@H](O)c1nn[nH]n1)[C@H](NO)S(N)(=O)=O: 3
CN([C@@H](NO)S(N)(=O)=O)[C@@H](O)c1nn[nH]n1: 0

### C7H11F2NO2 (±0.9 kJ/mol)

CN(C)CC(=O)/C=C(\O)C(F)F: 0
CN(C)CC(=O)/C=C(/O)C(F)F: 35

### C9H8FN5O2 (±3 kJ/mol)

O/N=C(/C[C@@H](F)c1conn1)c1ncccn1: 357
O[C@@H](F)Cc1cc(Oc2ncncn2)ncn1: 0